Calculated effects of one substituent (isolated molecules, 298.15 K, machine-learned potential, ±0.6 kcal/mol)

Bond dissociation enthalpy

{"substituent": "ethyl", "molecule": "CCCNC(=O)C(N)OC", "product": "CCCN[C]=O + CO[CH]N", "bond_dissociation_enthalpy_kcal_per_mol": 83.7}
{"substituent": "acetyl", "molecule": "COC(N)C(=O)NCC(C)=O", "product": "CO[CH]N + CC(=O)CN[C]=O", "bond_dissociation_enthalpy_kcal_per_mol": 82.6}
{"substituent": "carbamoyl", "molecule": "COC(N)C(=O)NCC(N)=O", "product": "CO[CH]N + NC(=O)CN[C]=O", "bond_dissociation_enthalpy_kcal_per_mol": 85.1}
{"substituent": "cyclopropyl", "molecule": "COC(N)C(=O)NCC1CC1", "product": "CO[CH]N + O=[C]NCC1CC1", "bond_dissociation_enthalpy_kcal_per_mol": 83.7}
{"substituent": "aminomethyl", "molecule": "COC(N)C(=O)NCCN", "product": "CO[CH]N + NCCN[C]=O", "bond_dissociation_enthalpy_kcal_per_mol": 82.7}

Hydrolysis of the C(=O)-N bond with O

{"substituent": "hydroxy", "molecule": "COCNC(=O)c1cccc(O)c1", "product": "COCN + O=C(O)c1cccc(O)c1", "reaction_enthalpy_kcal_per_mol": 3.7}
{"substituent": "nitro", "molecule": "COCNC(=O)c1cccc([N+](=O)[O-])c1", "product": "COCN + O=C(O)c1cccc([N+](=O)[O-])c1", "reaction_enthalpy_kcal_per_mol": 3.9}
{"substituent": "dimethylamino", "molecule": "COCNC(=O)c1cccc(N(C)C)c1", "product": "CN(C)c1cccc(C(=O)O)c1 + COCN", "reaction_enthalpy_kcal_per_mol": 3.7}
{"substituent": "hydroxymethyl", "molecule": "COCNC(=O)c1cccc(CO)c1", "product": "COCN + O=C(O)c1cccc(CO)c1", "reaction_enthalpy_kcal_per_mol": 3.5}
{"substituent": "amino", "molecule": "COCNC(=O)c1cccc(N)c1", "product": "COCN + Nc1cccc(C(=O)O)c1", "reaction_enthalpy_kcal_per_mol": 3.7}